Conformers (calculated, gas phase, atoms numbered as in the SMILES, hydrogens last, ±0.1 kcal/mol)

**C[C@@H]1CCNC[C@H]1CN(c1cnno1)C(F)(F)F**

conformer	shape	ΔE (kcal/mol)
1	C6-C7-C8-N9 -62°; C7-C8-N9-C10 -87°; C8-N9-C10-C11 -168°; C8-N9-C15-F16 -45°; C1 on C2 equatorial; C8 on C7 equatorial	0.00
2	C6-C7-C8-N9 -62°; C7-C8-N9-C10 -87°; C8-N9-C10-C11 -167°; C8-N9-C15-F16 -165°; C1 on C2 equatorial; C8 on C7 equatorial	0.74
3	C6-C7-C8-N9 55°; C7-C8-N9-C10 100°; C8-N9-C10-C11 169°; C8-N9-C15-F16 -84°; C1 on C2 equatorial; C8 on C7 equatorial	1.63
4	C6-C7-C8-N9 -155°; C7-C8-N9-C10 75°; C8-N9-C10-C11 178°; C8-N9-C15-F16 167°; C1 on C2 equatorial; C8 on C7 equatorial	1.83
5	C6-C7-C8-N9 -171°; C7-C8-N9-C10 85°; C8-N9-C10-C11 167°; C8-N9-C15-F16 165°; C1 on C2 axial; C8 on C7 axial	2.75

**C[C@@H]1CCNC[C@@H]1/N=C/[C@]12CCNC[C@H]1CNCN2**

conformer	shape	ΔE (kcal/mol)
1	C6-C7-N8-C9 120°; N8-C9-C10-C11 112°	0.00
2	C6-C7-N8-C9 122°; N8-C9-C10-C11 -105°	0.19
3	C6-C7-N8-C9 112°; N8-C9-C10-C11 -99°	1.04
4	C6-C7-N8-C9 121°; N8-C9-C10-C11 0°	1.95
5	C6-C7-N8-C9 118°; N8-C9-C10-C11 106°	2.32

**C[C@@H]1CCNC[C@H]1/N=C/[C@]12CCNC[C@@H]1CNCN2**

conformer	shape	ΔE (kcal/mol)
1	C6-C7-N8-C9 -109°; N8-C9-C10-C11 87°	0.00
2	C6-C7-N8-C9 -119°; N8-C9-C10-C11 117°	0.64
3	C6-C7-N8-C9 -123°; N8-C9-C10-C11 111°	1.09
4	C6-C7-N8-C9 -121°; N8-C9-C10-C11 -4°	1.61

**C[C@@H]1CCNC[C@H]1NS(=O)(=O)c1cc[nH]c1**

conformer	shape	ΔE (kcal/mol)
1	C6-C7-N8-S9 -103°; C7-N8-S9-O10 -54°; N8-S9-C12-C13 76°; C1 on C2 equatorial; N8 on C7 equatorial	0.00
2	C6-C7-N8-S9 -103°; C7-N8-S9-O10 -54°; N8-S9-C12-C13 -86°; C1 on C2 equatorial; N8 on C7 equatorial	0.37
3	C6-C7-N8-S9 -93°; C7-N8-S9-O10 36°; N8-S9-C12-C13 105°; C1 on C2 axial; N8 on C7 axial	1.16
4	C6-C7-N8-S9 -90°; C7-N8-S9-O10 -50°; N8-S9-C12-C13 67°; C1 on C2 axial; N8 on C7 axial	1.72
5	C6-C7-N8-S9 -99°; C7-N8-S9-O10 -53°; N8-S9-C12-C13 76°; C1 on C2 axial; N8 on C7 axial	2.67

**C[C@@H]1CCNCN1C(=O)N[C@@]12SC[C@@H](CO)C[C@@H]1CCCC[C@H]2Cl**

conformer	shape	ΔE (kcal/mol)
1	C6-N7-C8-O9 2°; N7-C8-N10-C11 170°; C8-N10-C11-S12 67°; C13-C14-C15-O16 -59°; C14-C15-O16-H42 -67°; N10 on C11 axial; C23 on C11 equatorial; C15 on C14 equatorial; C19 on C18 axial	0.00
2	C6-N7-C8-O9 -136°; N7-C8-N10-C11 172°; C8-N10-C11-S12 -71°; C13-C14-C15-O16 73°; C14-C15-O16-H42 -53°; hydrogen bond O16-H···O9 2.05 Å	0.03
3	C6-N7-C8-O9 2°; N7-C8-N10-C11 172°; C8-N10-C11-S12 68°; C13-C14-C15-O16 -63°; C14-C15-O16-H42 75°; N10 on C11 axial; C23 on C11 equatorial; C15 on C14 equatorial; C19 on C18 axial	0.49
4	C6-N7-C8-O9 -175°; N7-C8-N10-C11 176°; C8-N10-C11-S12 66°; C13-C14-C15-O16 -178°; C14-C15-O16-H42 67°; N10 on C11 axial; C23 on C11 equatorial; C15 on C14 equatorial; C19 on C18 axial	0.86
5	C6-N7-C8-O9 141°; N7-C8-N10-C11 146°; C8-N10-C11-S12 -52°; C13-C14-C15-O16 -55°; C14-C15-O16-H42 -66°	1.12

**C[C@@H]1CCNCN1C(=O)N[C@]12SC[C@@H](CO)C[C@@H]1CCCC[C@@H]2Cl**

conformer	shape	ΔE (kcal/mol)
1	C6-N7-C8-O9 11°; N7-C8-N10-C11 -165°; C8-N10-C11-S12 65°; C13-C14-C15-O16 70°; C14-C15-O16-H42 -51°; N10 on C11 axial; C23 on C11 equatorial; C15 on C14 axial; C19 on C18 equatorial	0.00
2	C6-N7-C8-O9 -174°; N7-C8-N10-C11 -170°; C8-N10-C11-S12 64°; C13-C14-C15-O16 -179°; C14-C15-O16-H42 63°; N10 on C11 axial; C23 on C11 equatorial; C15 on C14 axial; C19 on C18 equatorial	1.53
3	C6-N7-C8-O9 -178°; N7-C8-N10-C11 -176°; C8-N10-C11-S12 -63°; C13-C14-C15-O16 59°; C14-C15-O16-H42 177°	2.22
4	C6-N7-C8-O9 157°; N7-C8-N10-C11 169°; C8-N10-C11-S12 165°; C13-C14-C15-O16 56°; C14-C15-O16-H42 74°	3.44
5	C6-N7-C8-O9 -174°; N7-C8-N10-C11 -168°; C8-N10-C11-S12 62°; C13-C14-C15-O16 -61°; C14-C15-O16-H42 -62°	4.23